Relaxed molecules: calculated positions (Å); atoms in the order of the SMILES, hydrogens last

C=CC/C=C\C=C\C(=C)C

atom x y z
C1 -4.324 1.713 -0.145
C2 -3.081 1.264 -0.314
C3 -2.251 0.642 0.773
C4 -1.971 -0.803 0.477
C5 -0.778 -1.347 0.181
C6 0.489 -0.650 0.096
C7 1.644 -1.277 -0.196
C8 2.947 -0.631 -0.296
C9 4.036 -1.364 -0.575
C10 3.036 0.851 -0.081
H11 -4.884 2.140 -0.964
H12 -4.808 1.669 0.821
H13 -2.623 1.314 -1.296
H14 -2.793 0.719 1.718
H15 -1.320 1.197 0.887
H16 -2.839 -1.453 0.485
H17 -0.743 -2.413 -0.017
H18 0.500 0.418 0.275
H19 1.626 -2.348 -0.375
H20 3.962 -2.432 -0.729
H21 5.014 -0.912 -0.652
H22 4.062 1.194 -0.190
H23 2.686 1.124 0.916
H24 2.416 1.388 -0.801

C#C/C=C/c1cccc(C(C)=O)c1

atom x y z
C1 -1.154 -1.805 5.210
C2 -0.821 -1.433 4.110
C3 -0.401 -1.000 2.822
C4 -1.262 -0.537 1.899
C5 -0.914 -0.069 0.557
C6 -1.923 0.475 -0.245
C7 -1.648 0.945 -1.523
C8 -0.354 0.878 -2.023
C9 0.665 0.334 -1.239
C10 2.077 0.234 -1.729
C11 2.404 0.770 -3.098
O12 2.936 -0.265 -1.030
C13 0.381 -0.136 0.039
H14 -1.455 -2.131 6.174
H15 0.660 -1.057 2.615
H16 -2.313 -0.491 2.161
H17 -2.933 0.529 0.142
H18 -2.442 1.361 -2.126
H19 -0.146 1.246 -3.017
H20 1.818 0.257 -3.860
H21 3.462 0.619 -3.288
H22 2.167 1.831 -3.158
H23 1.197 -0.555 0.610

COc1ccc(/C=C/C=C/C=C/B(O)O)cc1

atom x y z
C1 -3.239 3.255 5.205
O2 -2.569 2.024 5.014
C3 -2.036 1.800 3.786
C4 -2.092 2.696 2.724
C5 -1.500 2.352 1.510
C6 -0.856 1.132 1.321
C7 -0.264 0.829 0.022
C8 0.293 -0.338 -0.359
C9 0.860 -0.546 -1.668
C10 1.407 -1.712 -2.073
C11 1.974 -1.906 -3.386
C12 2.515 -3.062 -3.825
B13 3.109 -3.210 -5.250
O14 3.122 -2.130 -6.083
O15 3.628 -4.385 -5.730
C16 -0.810 0.246 2.411
C17 -1.388 0.571 3.620
H18 -2.560 4.099 5.070
H19 -4.083 3.355 4.521
H20 -3.601 3.244 6.228
H21 -2.580 3.653 2.823
H22 -1.547 3.056 0.688
H23 -0.290 1.638 -0.702
H24 0.326 -1.178 0.325
H25 0.839 0.291 -2.358
H26 1.429 -2.555 -1.389
H27 1.958 -1.053 -4.057
H28 2.518 -3.903 -3.135
H29 3.510 -2.348 -6.933
H30 3.585 -5.101 -5.097
H31 -0.310 -0.706 2.314
H32 -1.349 -0.108 4.460

CP(C)CC(=O)[C@@H](O)C(=O)O

atom x y z
C1 1.253 0.277 -2.780
P2 -0.199 0.156 -1.668
C3 -0.781 -1.531 -2.086
C4 0.728 -0.243 -0.098
C5 -0.251 -0.426 1.005
O6 -0.707 -1.503 1.336
C7 -0.796 0.814 1.721
O8 -1.815 0.432 2.603
C9 0.323 1.544 2.477
O10 1.261 2.049 1.923
O11 0.150 1.566 3.795
H12 1.818 1.178 -2.548
H13 0.901 0.353 -3.808
H14 1.905 -0.592 -2.690
H15 -1.494 -1.867 -1.334
H16 -1.290 -1.504 -3.048
H17 0.043 -2.244 -2.135
H18 1.373 0.609 0.117
H19 1.310 -1.155 -0.224
H20 -1.168 1.505 0.961
H21 -1.869 -0.536 2.517
H22 -0.695 1.118 3.964

Nc1ccc(/C=C\C=N\Cl)cc1

atom x y z
N1 -2.120 1.793 -2.460
C2 -1.397 0.921 -1.645
C3 -0.110 0.516 -2.002
C4 0.582 -0.399 -1.222
C5 0.018 -0.931 -0.062
C6 0.767 -1.900 0.774
C7 1.566 -1.556 1.795
C8 1.780 -0.173 2.190
N9 2.568 0.058 3.177
Cl10 2.721 1.746 3.525
C11 -1.270 -0.523 0.289
C12 -1.968 0.390 -0.487
H13 -2.840 2.309 -1.982
H14 -1.551 2.397 -3.030
H15 0.348 0.916 -2.897
H16 1.581 -0.696 -1.512
H17 0.658 -2.953 0.540
H18 2.089 -2.308 2.370
H19 1.271 0.617 1.645
H20 -1.727 -0.919 1.186
H21 -2.964 0.696 -0.194

NC[C@@H](COC(F)(F)F)c1ccc(F)cc1

atom x y z
N1 1.717 -1.419 -0.723
C2 1.803 0.037 -0.667
C3 0.437 0.654 -0.341
C4 -0.564 0.372 -1.445
O5 -0.105 1.100 -2.603
C6 -0.837 0.930 -3.706
F7 -0.315 1.668 -4.672
F8 -0.863 -0.342 -4.120
F9 -2.113 1.302 -3.541
C10 -0.075 0.194 1.002
C11 0.173 0.971 2.136
C12 -0.246 0.569 3.397
C13 -0.928 -0.627 3.512
F14 -1.346 -1.023 4.726
C15 -1.199 -1.427 2.418
C16 -0.766 -1.009 1.164
H17 1.691 -1.810 0.210
H18 2.532 -1.802 -1.179
H19 2.528 0.404 0.067
H20 2.115 0.396 -1.646
H21 0.572 1.737 -0.296
H22 -0.590 -0.688 -1.686
H23 -1.558 0.725 -1.173
H24 0.703 1.909 2.030
H25 -0.060 1.168 4.277
H26 -1.738 -2.353 2.552
H27 -0.967 -1.637 0.307